**Computed reaction thermochemistry (isolated molecules, 298.15 K, ±1 kcal/mol)**

reaction: reaction enthalpy (kcal/mol), ΔG (kcal/mol), log10 K
CCN(C)c1nnoc1C=Nc1cnns1 + nitric acid (O[N+](=O)[O-]) -> CCN(C)c1nnoc1C=Nc1snnc1[N+](=O)[O-] + water (O): -20.6, -19.0, 13.9